Bond dissociation enthalpies (calculated, isolated molecules, 298.15 K, some bonds left out, ±2 kJ/mol)

**C[Si](C)(C)C=CO**

| bond | radicals formed | bond dissociation enthalpy (kJ/mol) |
| --- | --- | --- |
| O-H | C[Si](C)(C)C=C[O] + [H] (hydrogen atom) | 356.7 |
| C-Si | [CH3] (methyl radical) + C[Si](C)C=CO | 382.9 |
| C-H | [CH2][Si](C)(C)C=CO + [H] (hydrogen atom) | 421.8 |
| C-H | C[Si](C)(C)[C]=CO + [H] (hydrogen atom) | 439.7 |
| C-Si | C[Si](C)C + [CH]=CO | 443.0 |
| C-O | [CH]=C[Si](C)(C)C + [OH] (hydroxyl radical) | 454.8 |

**C1CC2CSCC2CN1**

| bond | radicals formed | bond dissociation enthalpy (kJ/mol) |
| --- | --- | --- |
| C-H | [CH]1SCC2CCNCC12 + [H] (hydrogen atom) | 383.0 |
| C-H | [CH]1NCCC2CSCC12 + [H] (hydrogen atom) | 383.1 |
| C-H | [CH]1CC2CSCC2CN1 + [H] (hydrogen atom) | 384.5 |
| C-H | [CH]1SCC2CNCCC12 + [H] (hydrogen atom) | 386.8 |
| N-H | C1CC2CSCC2C[N]1 + [H] (hydrogen atom) | 401.3 |
| C-H | C1C[C]2CSCC2CN1 + [H] (hydrogen atom) | 405.4 |
| C-H | C1CC2CSC[C]2CN1 + [H] (hydrogen atom) | 409.6 |
| C-H | [CH]1CNCC2CSCC12 + [H] (hydrogen atom) | 421.2 |

**CC(C)(C)COB(O)O**

| bond | radicals formed | bond dissociation enthalpy (kJ/mol) |
| --- | --- | --- |
| C-C | C[C](C)C (tert-butyl radical) + [CH2]OB(O)O | 360.6 |
| C-C | [CH3] (methyl radical) + C[C](C)COB(O)O | 372.1 |
| C-H | CC(C)(C)[CH]OB(O)O + [H] (hydrogen atom) | 407.7 |
| C-O | [CH2]C(C)(C)C + [O]B(O)O | 410.8 |
| C-H | [CH2]C(C)(C)COB(O)O + [H] (hydrogen atom) | 429.2 |
| O-H | CC(C)(C)COB([O])O + [H] (hydrogen atom) | 500.9 |
| B-O | CC(C)(C)C[O] + O[B]O | 566.4 |
| B-O | CC(C)(C)CO[B]O + [OH] (hydroxyl radical) | 619.3 |

**N#Cc1cnoc1C=O**

| bond | radicals formed | bond dissociation enthalpy (kJ/mol) |
| --- | --- | --- |
| C-H | N#Cc1cnoc1[C]=O + [H] (hydrogen atom) | 388.3 |
| C-C | N#Cc1[c]onc1 + [CH]=O (formyl radical) | 422.9 |
| C-H | N#Cc1[c]noc1C=O + [H] (hydrogen atom) | 499.9 |
| C-C | [C]#N + O=Cc1[c]cno1 | 577.2 |

**CSC=C(C)CC(C)=O**

| bond | radicals formed | bond dissociation enthalpy (kJ/mol) |
| --- | --- | --- |
| C-S | [CH3] (methyl radical) + CC(=O)CC(C)=C[S] | 271.9 |
| C-C | [CH2]C(C)=CSC + C[C]=O (acetyl radical) | 280.7 |
| C-H | CSC=C(C)[CH]C(C)=O + [H] (hydrogen atom) | 334.9 |
| C-C | CSC=C(C)C[C]=O + [CH3] (methyl radical) | 356.1 |
| C-H | [CH2]C(=CSC)CC(C)=O + [H] (hydrogen atom) | 359.6 |
| C-S | C[S] + [CH]=C(C)CC(C)=O | 364.2 |
| C-C | C[C]=CSC + [CH2]C(C)=O | 392.5 |
| C-H | [CH2]SC=C(C)CC(C)=O + [H] (hydrogen atom) | 393.6 |
| C-H | [CH2]C(=O)CC(C)=CSC + [H] (hydrogen atom) | 402.3 |
| C-C | CSC=[C]CC(C)=O + [CH3] (methyl radical) | 420.7 |
| C-H | CS[C]=C(C)CC(C)=O + [H] (hydrogen atom) | 435.4 |

**NCc1cc(N)[nH]n1**

| bond | radicals formed | bond dissociation enthalpy (kJ/mol) |
| --- | --- | --- |
| C-N | [NH2] (amino radical) + [CH2]c1cc(N)[nH]n1 | 313.7 |
| C-H | N[CH]c1cc(N)[nH]n1 + [H] (hydrogen atom) | 339.3 |
| N-H | [NH]c1cc(CN)n[nH]1 + [H] (hydrogen atom) | 350.5 |
| N-H | NCC1=N[N]C(N)=C1 + [H] (hydrogen atom) | 373.2 |
| N-H | [NH]Cc1cc(N)[nH]n1 + [H] (hydrogen atom) | 419.7 |
| C-C | [CH2]N + Nc1c[c]n[nH]1 | 420.3 |
| C-N | NCc1c[c][nH]n1 + [NH2] (amino radical) | 452.6 |
| C-H | NCc1[c]c(N)[nH]n1 + [H] (hydrogen atom) | 503.6 |

**NCCCC1CC1**

| bond | radicals formed | bond dissociation enthalpy (kJ/mol) |
| --- | --- | --- |
| C-C | [CH2]N + [CH2]CC1CC1 | 342.2 |
| C-N | [NH2] (amino radical) + [CH2]CCC1CC1 | 356.8 |
| C-C | [CH2]CN + [CH2]C1CC1 | 361.3 |
| C-H | N[CH]CCC1CC1 + [H] (hydrogen atom) | 384.8 |
| C-H | NCC[CH]C1CC1 + [H] (hydrogen atom) | 403.1 |
| C-C | [CH2]CCN + [CH]1CC1 | 410.4 |
| N-H | [NH]CCCC1CC1 + [H] (hydrogen atom) | 414.8 |
| C-H | NC[CH]CC1CC1 + [H] (hydrogen atom) | 415.7 |
| C-H | NCCC[C]1CC1 + [H] (hydrogen atom) | 443.7 |
| C-H | NCCCC1[CH]C1 + [H] (hydrogen atom) | 454.8 |

**OCC1CCN(S)C1**

| bond | radicals formed | bond dissociation enthalpy (kJ/mol) |
| --- | --- | --- |
| N-S | OCC1CC[N]C1 + [SH] (sulfanyl radical) | 253.2 |
| S-H | OCC1CCN([S])C1 + [H] (hydrogen atom) | 290.2 |
| C-C | [CH2]O + SN1C[CH]CC1 | 355.5 |
| C-H | OCC1C[CH]N(S)C1 + [H] (hydrogen atom) | 387.2 |
| C-H | OCC1[CH]N(S)CC1 + [H] (hydrogen atom) | 388.3 |
| C-O | [OH] (hydroxyl radical) + [CH2]C1CCN(S)C1 | 397.7 |
| C-H | O[CH]C1CCN(S)C1 + [H] (hydrogen atom) | 399.4 |
| C-H | OC[C]1CCN(S)C1 + [H] (hydrogen atom) | 408.1 |
| C-H | OCC1[CH]CN(S)C1 + [H] (hydrogen atom) | 412.0 |
| O-H | [O]CC1CCN(S)C1 + [H] (hydrogen atom) | 439.0 |